**Bond strengths, computed (isolated molecules, 298.15 K, some bonds left out, ±2 kJ/mol)**

CC(=O)CCC(O)C(O)O:

bond	radicals formed	bond dissociation enthalpy (kJ/mol)
C-C	acetyl radical (C[C]=O) + [CH2]CC(O)C(O)O	355
C-C	methyl radical ([CH3]) + O=[C]CCC(O)C(O)O	355
C-C	[CH2]C(C)=O + [CH2]C(O)C(O)O	361
C-C	CC(=O)CC[CH]O + O[CH]O	368
C-C	[CH2]CC(C)=O + O[CH]C(O)O	371
C-H	CC(=O)[CH]CC(O)C(O)O + hydrogen atom ([H])	380
C-H	CC(=O)CCC(O)[C](O)O + hydrogen atom ([H])	398
C-H	CC(=O)CC[C](O)C(O)O + hydrogen atom ([H])	398
C-H	[CH2]C(=O)CCC(O)C(O)O + hydrogen atom ([H])	404
C-O	CC(=O)CC[CH]C(O)O + hydroxyl radical ([OH])	408
C-H	CC(=O)C[CH]C(O)C(O)O + hydrogen atom ([H])	414
C-O	CC(=O)CCC(O)[CH]O + hydroxyl radical ([OH])	417
O-H	CC(=O)CCC(O)C([O])O + hydrogen atom ([H])	446
O-H	CC(=O)CCC([O])C(O)O + hydrogen atom ([H])	449

CC(=O)CC(=O)c1cccc(-c2ccccc2)c1:

bond	radicals formed	bond dissociation enthalpy (kJ/mol)
C-C	acetyl radical (C[C]=O) + [CH2]C(=O)c1cccc(-c2ccccc2)c1	327
C-C	[CH2]C(C)=O + O=[C]c1cccc(-c2ccccc2)c1	329
C-C	methyl radical ([CH3]) + O=[C]CC(=O)c1cccc(-c2ccccc2)c1	362
C-H	CC(=O)[CH]C(=O)c1cccc(-c2ccccc2)c1 + hydrogen atom ([H])	388
C-H	[CH2]C(=O)CC(=O)c1cccc(-c2ccccc2)c1 + hydrogen atom ([H])	401
C-C	CC(=O)C[C]=O + [c]1cccc(-c2ccccc2)c1	417
C-H	CC(=O)CC(=O)c1[c]c(-c2ccccc2)ccc1 + hydrogen atom ([H])	469
C-H	CC(=O)CC(=O)c1cccc(-c2[c]cccc2)c1 + hydrogen atom ([H])	470
C-H	CC(=O)CC(=O)c1cc[c]c(-c2ccccc2)c1 + hydrogen atom ([H])	471
C-H	CC(=O)CC(=O)c1cccc(-c2c[c]ccc2)c1 + hydrogen atom ([H])	471
C-H	CC(=O)CC(=O)c1c[c]cc(-c2ccccc2)c1 + hydrogen atom ([H])	471
C-H	CC(=O)CC(=O)c1cccc(-c2cc[c]cc2)c1 + hydrogen atom ([H])	473
C-H	CC(=O)CC(=O)c1[c]ccc(-c2ccccc2)c1 + hydrogen atom ([H])	476
C-C	CC(=O)CC(=O)c1c[c]ccc1 + phenyl radical ([c]1ccccc1)	497

1-tert-butylnaphthalene (CC(C)(C)c1cccc2ccccc12):

bond	radicals formed	bond dissociation enthalpy (kJ/mol)
C-C	methyl radical ([CH3]) + C[C](C)c1cccc2ccccc12	310
C-C	tert-butyl radical (C[C](C)C) + [c]1cccc2ccccc12	390
C-H	[CH2]C(C)(C)c1cccc2ccccc12 + hydrogen atom ([H])	416
C-H	CC(C)(C)c1cccc2ccc[c]c12 + hydrogen atom ([H])	452
C-H	CC(C)(C)c1[c]ccc2ccccc12 + hydrogen atom ([H])	460
C-H	CC(C)(C)c1cccc2cc[c]cc12 + hydrogen atom ([H])	471
C-H	CC(C)(C)c1c[c]cc2ccccc12 + hydrogen atom ([H])	471
C-H	CC(C)(C)c1cccc2[c]cccc12 + hydrogen atom ([H])	472
C-H	CC(C)(C)c1cccc2c[c]ccc12 + hydrogen atom ([H])	473
C-H	CC(C)(C)c1cc[c]c2ccccc12 + hydrogen atom ([H])	474

CC(=O)NC1CCNC(Oc2cccc(CCO)c2)C1:

bond	radicals formed	bond dissociation enthalpy (kJ/mol)
C-O	CC(=O)NC1C[CH]NCC1 + [O]c1cccc(CCO)c1	294
C-C	[CH2]c1cccc(OC2CC(NC(C)=O)CCN2)c1 + [CH2]O	333
C-H	CC(=O)NC1CCNC(Oc2cccc([CH]CO)c2)C1 + hydrogen atom ([H])	382
C-C	methyl radical ([CH3]) + O=[C]NC1CCNC(Oc2cccc(CCO)c2)C1	384
C-H	CC(=O)NC1C[CH]NC(Oc2cccc(CCO)c2)C1 + hydrogen atom ([H])	387
C-H	CC(=O)N[C]1CCNC(Oc2cccc(CCO)c2)C1 + hydrogen atom ([H])	395
C-H	CC(=O)NC1CCNC(Oc2cccc(C[CH]O)c2)C1 + hydrogen atom ([H])	399
C-H	CC(=O)NC1CCN[C](Oc2cccc(CCO)c2)C1 + hydrogen atom ([H])	404
C-H	[CH2]C(=O)NC1CCNC(Oc2cccc(CCO)c2)C1 + hydrogen atom ([H])	413
C-O	[CH2]Cc1cccc(OC2CC(NC(C)=O)CCN2)c1 + hydroxyl radical ([OH])	415
N-H	CC(=O)NC1CC[N]C(Oc2cccc(CCO)c2)C1 + hydrogen atom ([H])	418
C-H	CC(=O)NC1[CH]C(Oc2cccc(CCO)c2)NCC1 + hydrogen atom ([H])	419
C-N	CC([NH])=O + OCCc1cccc(OC2C[CH]CCN2)c1	419
C-H	CC(=O)NC1[CH]CNC(Oc2cccc(CCO)c2)C1 + hydrogen atom ([H])	421
C-N	acetyl radical (C[C]=O) + [NH]C1CCNC(Oc2cccc(CCO)c2)C1	428
C-C	CC(=O)NC1CCNC(Oc2c[c]ccc2)C1 + [CH2]CO	452
O-H	CC(=O)NC1CCNC(Oc2cccc(CC[O])c2)C1 + hydrogen atom ([H])	455
N-H	CC(=O)[N]C1CCNC(Oc2cccc(CCO)c2)C1 + hydrogen atom ([H])	459
C-H	CC(=O)NC1CCNC(Oc2[c]c(CCO)ccc2)C1 + hydrogen atom ([H])	462
C-H	CC(=O)NC1CCNC(Oc2c[c]cc(CCO)c2)C1 + hydrogen atom ([H])	470
C-H	CC(=O)NC1CCNC(Oc2cc[c]c(CCO)c2)C1 + hydrogen atom ([H])	477
C-H	CC(=O)NC1CCNC(Oc2[c]ccc(CCO)c2)C1 + hydrogen atom ([H])	479

CCNS(=O)(=O)CC(C)C:

bond	radicals formed	bond dissociation enthalpy (kJ/mol)
N-S	CC[NH] + CC(C)C[S](=O)=O	307
C-S	CCN[S](=O)=O + [CH2]C(C)C	309
C-C	methyl radical ([CH3]) + [CH2]NS(=O)(=O)CC(C)C	357
C-C	C[CH]CS(=O)(=O)NCC + methyl radical ([CH3])	361
C-N	ethyl radical ([CH2]C) + CC(C)CS([NH])(=O)=O	368
C-C	[CH2]S(=O)(=O)NCC + isopropyl radical (C[CH]C)	377
C-H	C[CH]NS(=O)(=O)CC(C)C + hydrogen atom ([H])	393
C-H	CCNS(=O)(=O)C[C](C)C + hydrogen atom ([H])	396
C-H	CCNS(=O)(=O)[CH]C(C)C + hydrogen atom ([H])	415
N-H	CC[N]S(=O)(=O)CC(C)C + hydrogen atom ([H])	417
C-H	[CH2]C(C)CS(=O)(=O)NCC + hydrogen atom ([H])	427
C-H	[CH2]CNS(=O)(=O)CC(C)C + hydrogen atom ([H])	428

C=CCC1C=CC=C1:

bond	radicals formed	bond dissociation enthalpy (kJ/mol)
C-C	allyl radical ([CH2]C=C) + [CH]1C=CC=C1	236
C-H	C=CC[C]1C=CC=C1 + hydrogen atom ([H])	332
C-H	C=C[CH]C1C=CC=C1 + hydrogen atom ([H])	358
C-C	vinyl radical ([CH]=C) + [CH2]C1C=CC=C1	422
C-H	C=[C]CC1C=CC=C1 + hydrogen atom ([H])	451
C-H	[CH]=CCC1C=CC=C1 + hydrogen atom ([H])	466
C-H	C=CCC1C=[C]C=C1 + hydrogen atom ([H])	482
C-H	C=CCC1[C]=CC=C1 + hydrogen atom ([H])	486

OCc1ccc2ccc(F)cc2n1:

bond	radicals formed	bond dissociation enthalpy (kJ/mol)
C-H	O[CH]c1ccc2ccc(F)cc2n1 + hydrogen atom ([H])	329
C-O	hydroxyl radical ([OH]) + [CH2]c1ccc2ccc(F)cc2n1	355
C-C	[CH2]O + Fc1ccc2cc[c]nc2c1	408
O-H	[O]Cc1ccc2ccc(F)cc2n1 + hydrogen atom ([H])	448
C-H	OCc1c[c]c2ccc(F)cc2n1 + hydrogen atom ([H])	472
C-H	OCc1ccc2[c]cc(F)cc2n1 + hydrogen atom ([H])	475
C-H	OCc1[c]cc2ccc(F)cc2n1 + hydrogen atom ([H])	476
C-H	OCc1ccc2c[c]c(F)cc2n1 + hydrogen atom ([H])	484
C-H	OCc1ccc2ccc(F)[c]c2n1 + hydrogen atom ([H])	492
C-F	OCc1ccc2cc[c]cc2n1 + fluorine atom ([F])	529